**Calculated bond strengths (isolated molecules, 298.15 K, from a machine-learned potential, ±2 kJ/mol)**

**CC(=O)NCSCCc1ccccc1**

bond: radicals formed | bond dissociation enthalpy (kJ/mol)
C-H: CC(=O)NCSCCc1cc[c]cc1 + [H] (hydrogen atom) | 471
C-H: CC(=O)NCSCCc1c[c]ccc1 + [H] (hydrogen atom) | 469
C-H: CC(=O)NCSCCc1[c]cccc1 + [H] (hydrogen atom) | 465
N-H: CC(=O)[N]CSCCc1ccccc1 + [H] (hydrogen atom) | 450
C-C: [CH2]CSCNC(C)=O + [c]1ccccc1 (phenyl radical) | 427
C-H: [CH2]C(=O)NCSCCc1ccccc1 + [H] (hydrogen atom) | 407
C-N: C[C]=O (acetyl radical) + [NH]CSCCc1ccccc1 | 405
C-H: CC(=O)NCS[CH]Cc1ccccc1 + [H] (hydrogen atom) | 387
C-N: CC([NH])=O + [CH2]SCCc1ccccc1 | 376
C-H: CC(=O)N[CH]SCCc1ccccc1 + [H] (hydrogen atom) | 375
C-C: [CH3] (methyl radical) + O=[C]NCSCCc1ccccc1 | 374
C-H: CC(=O)NCSC[CH]c1ccccc1 + [H] (hydrogen atom) | 364
C-S: CC(=O)NC[S] + [CH2]Cc1ccccc1 | 322
C-C: [CH2]SCNC(C)=O + [CH2]c1ccccc1 (benzyl radical) | 301
C-S: [CH2]NC(C)=O + [S]CCc1ccccc1 | 290

**Cc1cocc1C(=O)O**

C-H: Cc1[c]occ1C(=O)O + [H] (hydrogen atom) | 505
C-H: Cc1co[c]c1C(=O)O + [H] (hydrogen atom) | 504
C-C: Cc1[c]coc1 + O=[C]O | 480
C-C: [CH3] (methyl radical) + O=C(O)c1[c]coc1 | 472
O-H: Cc1cocc1C([O])=O + [H] (hydrogen atom) | 462
C-O: Cc1cocc1[C]=O + [OH] (hydroxyl radical) | 456
C-H: [CH2]c1cocc1C(=O)O + [H] (hydrogen atom) | 382

**NCc1cccc(Oc2csnn2)c1**

C-H: NCc1cccc(Oc2[c]snn2)c1 + [H] (hydrogen atom) | 498
C-H: NCc1cc[c]c(Oc2csnn2)c1 + [H] (hydrogen atom) | 477
C-H: NCc1[c]ccc(Oc2csnn2)c1 + [H] (hydrogen atom) | 474
C-H: NCc1[c]c(Oc2csnn2)ccc1 + [H] (hydrogen atom) | 473
C-H: NCc1c[c]cc(Oc2csnn2)c1 + [H] (hydrogen atom) | 472
N-H: [NH]Cc1cccc(Oc2csnn2)c1 + [H] (hydrogen atom) | 418
C-C: [CH2]N + [c]1cccc(Oc2csnn2)c1 | 400
C-O: NCc1cccc([O])c1 + [c]1csnn1 | 345
C-H: N[CH]c1cccc(Oc2csnn2)c1 + [H] (hydrogen atom) | 333
C-O: NCc1c[c]ccc1 + [O]c1csnn1 | 322
C-N: [NH2] (amino radical) + [CH2]c1cccc(Oc2csnn2)c1 | 308

**c1cc(-c2cnc[nH]2)ccn1**

C-C: [c]1ccncc1 + [c]1cnc[nH]1 | 526
C-H: [c]1ncc(-c2ccncc2)[nH]1 + [H] (hydrogen atom) | 490
C-H: [c]1nc[nH]c1-c1ccncc1 + [H] (hydrogen atom) | 489
C-H: [c]1cnccc1-c1cnc[nH]1 + [H] (hydrogen atom) | 468
C-H: [c]1cc(-c2cnc[nH]2)ccn1 + [H] (hydrogen atom) | 449
N-H: C1=NC=C(c2ccncc2)[N]1 + [H] (hydrogen atom) | 383